## Reaction energies, calculated (gas phase, 298.15 K, ±0.9 kcal/mol)

reaction: type; reaction enthalpy (kcal/mol); Gibbs energy of reaction (kcal/mol); log10 K
COc1cccc2ccc(C(=O)O)cc12 + CO = COC(=O)c1ccc2cccc(OC)c2c1 + O: esterification with methanol; -4.8; -3.6; 2.6
COc1cccc2ccc(C(=O)O)cc12 + O[N+](=O)[O-] = COc1cccc2c([N+](=O)[O-])cc(C(=O)O)cc12 + O: nitration of the aromatic ring with nitric acid; -25.8; -24.4; 17.9
COc1cccc2ccc(C(=O)O)cc12 + C = COc1cccc2ccc(C)cc12 + O=CO: exchange of groups with methane; 10.2; 7.7; -5.7
COc1cccc2ccc(C(=O)O)cc12 + CN = CNC(=O)c1ccc2cccc(OC)c2c1 + O: condensation of the acid with methylamine; -5.8; -5.2; 3.8
COc1cccc2ccc(C(C)=O)cc12 + C#N = COc1cccc2ccc(C(C)(O)C#N)cc12: addition of hydrogen cyanide to the carbonyl group; -7.6; 3.9; -2.9
COc1cccc2ccc(C(C)=O)cc12 + NO = COc1cccc2ccc(C(C)=NO)cc12 + O: oxime formation; -9.9; -8.4; 6.2
COc1cccc2ccc(C(C)=O)cc12 + [H][H] = COc1cccc2ccc(C(C)O)cc12: hydrogenation of the C=O bond; -11.7; -2.9; 2.1
COc1cccc2ccc(C(C)=O)cc12 + C = CC + COc1cccc2ccc(C=O)cc12: exchange of groups with methane; 8.6; 7.8; -5.7
COc1cccc2ccc(C(F)(F)F)cc12 + O[N+](=O)[O-] = COc1cccc2ccc(C(F)(F)F)c([N+](=O)[O-])c12 + O: nitration of the aromatic ring with nitric acid; -17.5; -15.8; 11.6
COc1cccc2ccc(C(F)(F)F)cc12 + C = COc1cccc2ccc(C)cc12 + FC(F)F: exchange of groups with methane; 5.8; 3.5; -2.6
COc1cccc2ccc(C(F)(F)F)cc12 + ClCl = FC(F)(F)c1ccc2cccc(OCCl)c2c1 + Cl: chlorination of a saturated carbon; -27.7; -27.0; 19.8
COc1cccc2ccc(C(F)(F)F)cc12 + ClCl = COc1cccc2cc(Cl)c(C(F)(F)F)cc12 + Cl: chlorination of the aromatic ring; -26.0; -25.3; 18.5
COc1cccc2ccc(C)cc12 + O[N+](=O)[O-] = COc1cccc2ccc(C)c([N+](=O)[O-])c12 + O: nitration of the aromatic ring with nitric acid; -24.4; -23.2; 17.0
COc1cccc2ccc(C)cc12 + ClCl = Cc1ccc2cccc(OCCl)c2c1 + Cl: chlorination of a saturated carbon; -27.5; -27.1; 19.9
COc1cccc2ccc(C)cc12 + ClCl = COc1cccc2ccc(C)c(Cl)c12 + Cl: chlorination of the aromatic ring; -22.7; -21.7; 15.9
COc1cccc2ccc(C)cc12 + ClCl = COc1cccc2c(Cl)cc(C)cc12 + Cl: chlorination of the aromatic ring; -29.4; -28.9; 21.2
COc1cccc2ccc(C3CC3)cc12 + [H][H] = CCCc1ccc2cccc(OC)c2c1: opening of the three-membered ring with hydrogen; -35.7; -28.0; 20.5
COc1cccc2ccc(C3CC3)cc12 + ClCl = COc1cc(Cl)cc2ccc(C3CC3)cc12 + Cl: chlorination of the aromatic ring; -29.8; -29.3; 21.5
COc1cccc2ccc(C3CC3)cc12 + ClCl = COc1cccc2ccc(C3CC3Cl)cc12 + Cl: chlorination of a saturated carbon; -28.2; -27.6; 20.2
COc1cccc2ccc(C3CC3)cc12 + [H][H] = COc1cccc2ccc(C(C)C)cc12: opening of the three-membered ring with hydrogen; -36.6; -28.8; 21.1
COc1cccc2ccc(C=O)cc12 + C = C=O + COc1cccc2ccc(C)cc12: exchange of groups with methane; 13.3; 11.6; -8.5
COc1cccc2ccc(C=O)cc12 + ClCl = COc1cccc2ccc(C=O)c(Cl)c12 + Cl: chlorination of the aromatic ring; -19.6; -19.2; 14.1
COc1cccc2ccc(C=O)cc12 + C#N = COc1cccc2ccc(C(O)C#N)cc12: addition of hydrogen cyanide to the carbonyl group; -8.7; 2.3; -1.7
COc1cccc2ccc(C=O)cc12 + CN = CN=Cc1ccc2cccc(OC)c2c1 + O: imine formation with methylamine; -5.0; -3.7; 2.7